**Calculated enthalpies of homolysis (gas phase, 298.15 K, some bonds left out, ±2 kJ/mol)**

**O=C(Cc1ccc(F)cc1)OO**

| bond | radicals formed | enthalpy of homolysis (kJ/mol) |
| --- | --- | --- |
| C-F | O=C(Cc1cc[c]cc1)OO + fluorine atom, [F] | 529 |
| C-H | O=C(Cc1c[c]c(F)cc1)OO + hydrogen atom, [H] | 483 |
| C-H | O=C(Cc1[c]cc(F)cc1)OO + hydrogen atom, [H] | 474 |
| C-C | [CH2]C(=O)OO + Fc1cc[c]cc1 | 414 |
| O-H | [O]OC(=O)Cc1ccc(F)cc1 + hydrogen atom, [H] | 406 |
| C-H | O=C([CH]c1ccc(F)cc1)OO + hydrogen atom, [H] | 350 |
| C-O | O=[C]Cc1ccc(F)cc1 + [O]O | 345 |
| O-O | [O]C(=O)Cc1ccc(F)cc1 + hydroxyl radical, [OH] | 192 |

**ONC1CCCC1C(F)F**

| bond | radicals formed | enthalpy of homolysis (kJ/mol) |
| --- | --- | --- |
| C-F | ONC1CCCC1[CH]F + fluorine atom, [F] | 511 |
| C-H | ONC1CCCC1[C](F)F + hydrogen atom, [H] | 425 |
| C-H | ONC1[CH]CCC1C(F)F + hydrogen atom, [H] | 410 |
| C-H | ONC1CCC[C]1C(F)F + hydrogen atom, [H] | 407 |
| C-H | ONC1CC[CH]C1C(F)F + hydrogen atom, [H] | 406 |
| C-H | ONC1C[CH]CC1C(F)F + hydrogen atom, [H] | 406 |
| C-C | ONC1[CH]CCC1 + F[CH]F | 393 |
| C-H | ON[C]1CCCC1C(F)F + hydrogen atom, [H] | 386 |
| N-H | O[N]C1CCCC1C(F)F + hydrogen atom, [H] | 339 |
| O-H | [O]NC1CCCC1C(F)F + hydrogen atom, [H] | 315 |
| C-N | [NH]O + FC(F)C1[CH]CCC1 | 287 |
| N-O | hydroxyl radical, [OH] + [NH]C1CCCC1C(F)F | 267 |

**O=S(=O)(O)Oc1ccc(CO)o1**

| bond | radicals formed | enthalpy of homolysis (kJ/mol) |
| --- | --- | --- |
| C-H | O=S(=O)(O)Oc1[c]cc(CO)o1 + hydrogen atom, [H] | 511 |
| C-H | O=S(=O)(O)Oc1c[c]c(CO)o1 + hydrogen atom, [H] | 504 |
| C-C | O=S(=O)(O)Oc1cc[c]o1 + [CH2]O | 457 |
| O-H | [O]Cc1ccc(OS(=O)(=O)O)o1 + hydrogen atom, [H] | 448 |
| C-O | [O]S(=O)(=O)O + OCc1cc[c]o1 | 446 |
| O-S | O=[S](=O)Oc1ccc(CO)o1 + hydroxyl radical, [OH] | 383 |
| C-H | O=S(=O)(O)Oc1ccc([CH]O)o1 + hydrogen atom, [H] | 344 |
| C-O | [CH2]c1ccc(OS(=O)(=O)O)o1 + hydroxyl radical, [OH] | 323 |
| O-S | O=[S](=O)O + [O]c1ccc(CO)o1 | 160 |

**COC(=O)c1ncc(CO)cn1**

| bond | radicals formed | enthalpy of homolysis (kJ/mol) |
| --- | --- | --- |
| C-H | COC(=O)c1n[c]c(CO)cn1 + hydrogen atom, [H] | 443 |
| O-H | COC(=O)c1ncc(C[O])cn1 + hydrogen atom, [H] | 442 |
| C-C | COC(=O)c1nc[c]cn1 + [CH2]O | 421 |
| C-H | [CH2]OC(=O)c1ncc(CO)cn1 + hydrogen atom, [H] | 414 |
| C-O | methoxy radical, C[O] + O=[C]c1ncc(CO)cn1 | 413 |
| C-C | CO[C]=O + OCc1cn[c]nc1 | 409 |
| C-O | methyl radical, [CH3] + [O]C(=O)c1ncc(CO)cn1 | 360 |
| C-H | COC(=O)c1ncc([CH]O)cn1 + hydrogen atom, [H] | 342 |
| C-O | [CH2]c1cnc(C(=O)OC)nc1 + hydroxyl radical, [OH] | 336 |

**CC(=O)Nc1cccc(C(C)=O)n1**

| bond | radicals formed | enthalpy of homolysis (kJ/mol) |
| --- | --- | --- |
| C-H | CC(=O)Nc1cc[c]c(C(C)=O)n1 + hydrogen atom, [H] | 485 |
| C-H | CC(=O)Nc1[c]ccc(C(C)=O)n1 + hydrogen atom, [H] | 479 |
| C-H | CC(=O)Nc1c[c]cc(C(C)=O)n1 + hydrogen atom, [H] | 471 |
| C-N | CC([NH])=O + CC(=O)c1ccc[c]n1 | 464 |
| N-H | CC(=O)[N]c1cccc(C(C)=O)n1 + hydrogen atom, [H] | 437 |
| C-H | [CH2]C(=O)Nc1cccc(C(C)=O)n1 + hydrogen atom, [H] | 410 |
| C-H | [CH2]C(=O)c1cccc(NC(C)=O)n1 + hydrogen atom, [H] | 401 |
| C-C | CC(=O)Nc1ccc[c]n1 + acetyl radical, C[C]=O | 394 |
| C-C | methyl radical, [CH3] + CC(=O)c1cccc(N[C]=O)n1 | 372 |
| C-C | CC(=O)Nc1cccc([C]=O)n1 + methyl radical, [CH3] | 369 |
| C-N | acetyl radical, C[C]=O + CC(=O)c1cccc([NH])n1 | 366 |

**CC(=O)NCCc1cccc(OC(C)=O)c1**

| bond | radicals formed | enthalpy of homolysis (kJ/mol) |
| --- | --- | --- |
| C-H | CC(=O)NCCc1cc[c]c(OC(C)=O)c1 + hydrogen atom, [H] | 481 |
| C-H | CC(=O)NCCc1[c]ccc(OC(C)=O)c1 + hydrogen atom, [H] | 474 |
| C-H | CC(=O)NCCc1c[c]cc(OC(C)=O)c1 + hydrogen atom, [H] | 472 |
| C-H | CC(=O)NCCc1[c]c(OC(C)=O)ccc1 + hydrogen atom, [H] | 471 |
| N-H | CC(=O)[N]CCc1cccc(OC(C)=O)c1 + hydrogen atom, [H] | 464 |
| C-C | [CH2]CNC(C)=O + CC(=O)Oc1c[c]ccc1 | 450 |
| C-O | CC(=O)NCCc1c[c]ccc1 + CC([O])=O | 429 |
| C-N | acetyl radical, C[C]=O + CC(=O)Oc1cccc(CC[NH])c1 | 418 |
| C-N | CC([NH])=O + [CH2]Cc1cccc(OC(C)=O)c1 | 417 |
| C-H | [CH2]C(=O)Oc1cccc(CCNC(C)=O)c1 + hydrogen atom, [H] | 412 |
| C-H | [CH2]C(=O)NCCc1cccc(OC(C)=O)c1 + hydrogen atom, [H] | 411 |
| C-H | CC(=O)N[CH]Cc1cccc(OC(C)=O)c1 + hydrogen atom, [H] | 408 |
| C-C | CC(=O)NCCc1cccc(O[C]=O)c1 + methyl radical, [CH3] | 400 |
| C-H | CC(=O)NC[CH]c1cccc(OC(C)=O)c1 + hydrogen atom, [H] | 390 |
| C-C | methyl radical, [CH3] + CC(=O)Oc1cccc(CCN[C]=O)c1 | 374 |
| C-O | CC(=O)NCCc1cccc([O])c1 + acetyl radical, C[C]=O | 329 |
| C-C | [CH2]NC(C)=O + [CH2]c1cccc(OC(C)=O)c1 | 315 |

**C#CC(O)C(=O)OCO**

| bond | radicals formed | enthalpy of homolysis (kJ/mol) |
| --- | --- | --- |
| C-H | [C]#CC(O)C(=O)OCO + hydrogen atom, [H] | 559 |
| O-H | C#CC([O])C(=O)OCO + hydrogen atom, [H] | 466 |
| O-H | C#CC(O)C(=O)OC[O] + hydrogen atom, [H] | 450 |
| C-C | [C]#C + O=C([CH]O)OCO | 438 |
| C-O | C#CC(O)C(=O)O[CH2] + hydroxyl radical, [OH] | 422 |
| C-O | C#CC(O)[C]=O + [O]CO | 419 |
| C-H | C#CC(O)C(=O)O[CH]O + hydrogen atom, [H] | 413 |
| C-O | C#C[CH]C(=O)OCO + hydroxyl radical, [OH] | 327 |
| C-H | C#C[C](O)C(=O)OCO + hydrogen atom, [H] | 324 |
| C-C | C#C[CH]O + O=[C]OCO | 319 |